Conformers of C[C@](CBr)(c1cn[nH]c1)[C@@H](/C=N\O)C(F)(F)F (calculated, isolated molecules, atoms numbered as in the SMILES, hydrogens last, ±0.4 kJ/mol)

conformer	shape	ΔE (kJ/mol)
1	C1-C2-C3-Br4 64°; C1-C2-C5-C6 -26°; C1-C2-C10-C11 56°; C2-C10-C11-N12 -107°; C11-N12-O13-H28 -178°	0.00
2	C1-C2-C3-Br4 64°; C1-C2-C5-C6 160°; C1-C2-C10-C11 58°; C2-C10-C11-N12 -106°; C11-N12-O13-H28 -177°	0.56
3	C1-C2-C3-Br4 -63°; C1-C2-C5-C6 -180°; C1-C2-C10-C11 -67°; C2-C10-C11-N12 -102°; C11-N12-O13-H28 -177°	2.54
4	C1-C2-C3-Br4 -59°; C1-C2-C5-C6 -30°; C1-C2-C10-C11 71°; C2-C10-C11-N12 -106°; C11-N12-O13-H28 -178°	3.34
5	C1-C2-C3-Br4 -59°; C1-C2-C5-C6 156°; C1-C2-C10-C11 72°; C2-C10-C11-N12 -105°; C11-N12-O13-H28 -177°	4.00